Computed electron affinities of radicals (gas phase, 298.15 K, from a machine-learned potential, ±2 kJ/mol)

radical: anion, electron affinity (kJ/mol)
CN(C)CC(=O)C=CCC[NH]: CN(C)CC(=O)C=CCC[NH-], 103
CN(C)[CH]C(=O)C=CCCN: CN(C)[CH-]C(=O)C=CCCN, 138
CN(C)[CH]C(=O)C=CCS: CN(C)[CH-]C(=O)C=CCS, 142
CN(C)[CH]C(=O)C=CCF: CN(C)[CH-]C(=O)C=CCF, 156
CN(C)[CH]C(=O)C=CCCO: CN(C)[CH-]C(=O)C=CCCO, 160
CN(C)[CH]C(=O)C=CCO: CN(C)[CH-]C(=O)C=CCO, 183
CN(C)[CH]C(=O)C=CCC=O: CN(C)[CH-]C(=O)C=CCC=O, 186
CN(C)CC(=O)C=CCC[O]: CN(C)CC(=O)C=CCC[O-], 225
CN(C)CC(=O)C=CC[O]: CN(C)CC(=O)C=CC[O-], 230
CN(C)CC(=O)C=CC[S]: CN(C)CC(=O)C=CC[S-], 245
CN(C)CC(=O)C=C[CH]C=O: CN(C)CC(=O)C=C[CH-]C=O, 255